Electron affinities of radicals, computed (isolated molecules, 298.15 K, ±0.5 kcal/mol)

radical: anion; electron affinity (kcal/mol)
- COc1csc([N]C(C)=O)n1: COc1csc([N-]C(C)=O)n1; 63.9
- [CH2]C(=O)Nc1nc(OC)cs1: [CH2-]C(=O)Nc1nc(OC)cs1; 52.3